Reaction energies, calculated (gas phase, 298.15 K, ±0.5 to 1.2 kcal/mol)

reaction: type; ΔH (kcal/mol); Gibbs energy of reaction (kcal/mol)
CCOC1CNCN1 + ClCl ⇌ CCOC1(Cl)CNCN1 + Cl: chlorination of a saturated carbon; -34.9; -34.3
CCOC1CNCN1 + ClCl ⇌ CCOC1NCNC1Cl + Cl: chlorination of a saturated carbon; -29.9; -29.8
CCOC1CNCN1 + C ⇌ CC + COC1CNCN1: exchange of groups with methane; 5.7; 5.0
CCOC1CNCNC1 + ClCl ⇌ CCOC1CNCNC1Cl + Cl: chlorination of a saturated carbon; -35.6; -34.9
CCOC1CNCNC1 + ClCl ⇌ ClCCOC1CNCNC1 + Cl: chlorination of a saturated carbon; -27.4; -26.9
CCOC1CNCNC1 + C ⇌ CC + COC1CNCNC1: exchange of groups with methane; 5.9; 5.1
CCOC1CNc2cnccc2C1 + ClCl ⇌ CCOC1CNc2cnccc2C1Cl + Cl: chlorination of a saturated carbon; -29.1; -28.2
CCOC1CNc2cnccc2C1 + O[N+](=O)[O-] ⇌ CCOC1CNc2cnc([N+](=O)[O-])cc2C1 + O: nitration of the aromatic ring with nitric acid; -31.0; -29.8
CCOC1CNc2cnccc2C1 + ClCl ⇌ CCOC1CNc2cnc(Cl)cc2C1 + Cl: chlorination of the aromatic ring; -30.7; -30.2
CCOC1CNc2cnccc2C1 + ClCl ⇌ CCOC1(Cl)CNc2cnccc2C1 + Cl: chlorination of a saturated carbon; -34.7; -33.3
CCOC1COCCSC1 + ClCl ⇌ CCOC1CSCCOC1Cl + Cl: chlorination of a saturated carbon; -31.9; -31.3
CCOC1COCCSC1 + OO ⇌ CCOC1COCCS(=O)C1 + O: oxidation of the sulfur atom with hydrogen peroxide; -50.4; -49.0
CCOC1COCCSC1 + C ⇌ CC + COC1COCCSC1: exchange of groups with methane; 5.9; 5.1
CCOC1COCCSC1 + ClCl ⇌ CC(Cl)OC1COCCSC1 + Cl: chlorination of a saturated carbon; -35.1; -34.0
CCOC1CS1 + ClCl ⇌ CCOC1(Cl)CS1 + Cl: chlorination of a saturated carbon; -28.7; -28.0
CCOC1CS1 + C ⇌ CC + COC1CS1: exchange of groups with methane; 5.9; 5.2
CCOC1CS1 + ClCl ⇌ ClCCOC1CS1 + Cl: chlorination of a saturated carbon; -26.8; -26.6
CCOC1CS1 + OO ⇌ CCOC1CS1=O + O: oxidation of the sulfur atom with hydrogen peroxide; -47.9; -47.0
CCOC1Cc2cc(CNc3nnco3)cnc2CN1 + ClCl ⇌ CCOC1Cc2cc(CNc3nnc(Cl)o3)cnc2CN1 + Cl: chlorination of the aromatic ring; -24.1; -23.9
CCOC1Cc2cc(CNc3nnco3)cnc2CN1 + ClCl ⇌ CCOC1Cc2cc(CNc3nnco3)c(Cl)nc2CN1 + Cl: chlorination of the aromatic ring; -32.8; -31.9
CCOC1Cc2cc(CNc3nnco3)cnc2CN1 + O[N+](=O)[O-] ⇌ CCOC1Cc2c(ncc(CNc3nnco3)c2[N+](=O)[O-])CN1 + O: nitration of the aromatic ring with nitric acid; -26.9; -24.9
CCOC1Cc2cc(CNc3nnco3)cnc2CN1 + C ⇌ CC + COC1Cc2cc(CNc3nnco3)cnc2CN1: exchange of groups with methane; 5.1; 4.0
CCOC1Cc2nc(C)nnc2C1NC + C ⇌ CC + CNC1c2nnc(C)nc2CC1OC: exchange of groups with methane; 6.0; 4.9
CCOC1Cc2nc(C)nnc2C1NC + ClCl ⇌ CCOC1(Cl)Cc2nc(C)nnc2C1NC + Cl: chlorination of a saturated carbon; -33.8; -32.8
CCOC1Cc2nc(C)nnc2C1NC + ClCl ⇌ CCOC1Cc2nc(C)nnc2C1(Cl)NC + Cl: chlorination of a saturated carbon; -32.6; -32.0